Calculated positions (Å) and forces (eV/Å, ±0.009), one bond to hydrogen stretched or pressed. Atoms in the order of the SMILES, hydrogens last

molecule               bond    relaxed length (Å)  length (Å)  force on H, away from its neighbour (eV/Å)  energy above the relaxed shape (eV)
C=COC/C=C/c1ccc(C)cc1  C9–H22  1.083               0.996       3.866                                       0.154
N#CC[C@@H]1C[C@H]1CCl  C7–H15  1.087               1.196       -2.646                                      0.159

C=COC/C=C/c1ccc(C)cc1

{"atoms": ["C", "C", "O", "C", "C", "C", "C", "C", "C", "C", "C", "C", "C", "H", "H", "H", "H", "H", "H", "H", "H", "H", "H", "H", "H", "H", "H"],
 "positions": [[2.836, 3.582, -3.404], [1.655, 3.021, -3.672], [0.876, 2.292, -2.84], [1.376, 2.127, -1.518], [0.396, 1.315, -0.748], [0.73, 0.172, -0.141], [-0.146, -0.682, 0.668], [0.305, -1.949, 1.043], [-0.492, -2.804, 1.792], [-1.768, -2.418, 2.199], [-2.62, -3.331, 3.034], [-2.217, -1.15, 1.83], [-1.424, -0.293, 1.081], [3.325, 3.514, -2.446], [3.33, 4.132, -4.188], [1.191, 3.107, -4.644], [2.35, 1.632, -1.548], [1.508, 3.117, -1.069], [-0.614, 1.705, -0.696], [1.748, -0.188, -0.256], [1.292, -2.27, 0.734], [-0.15, -3.706, 2.04], [-2.518, -4.365, 2.711], [-2.327, -3.284, 4.084], [-3.67, -3.054, 2.97], [-3.204, -0.828, 2.137], [-1.801, 0.686, 0.823]],
 "forces": [[-0.031, -0.011, -0.02], [0.016, 0.018, 0.012], [0.001, 0.007, -0.026], [-0.002, 0.0, 0.019], [0.014, 0.003, 0.001], [-0.019, 0.003, 0.002], [0.016, 0.014, -0.013], [-0.021, 0.063, -0.023], [-1.305, 3.355, -0.904], [0.006, 0.074, -0.044], [0.02, 0.016, 0.012], [-0.024, 0.014, 0.012], [0.018, -0.052, 0.013], [0.012, 0.002, 0.017], [-0.003, 0.003, -0.001], [-0.002, -0.009, 0.004], [0.003, -0.004, -0.003], [0.002, -0.006, -0.003], [-0.007, 0.001, 0.0], [0.01, 0.0, 0.0], [-0.015, -0.001, 0.01], [1.335, -3.499, 0.96], [0.0, -0.02, 0.001], [-0.001, -0.001, -0.008], [-0.015, 0.001, -0.004], [0.002, 0.005, -0.005], [-0.009, 0.026, -0.007]]}

N#CC[C@@H]1C[C@H]1CCl

{"atoms": ["N", "C", "C", "C", "C", "C", "C", "Cl", "H", "H", "H", "H", "H", "H", "H", "H"],
 "positions": [[-0.015, -0.112, -3.256], [-0.339, -0.669, -2.296], [-0.74, -1.33, -1.055], [-0.59, -0.428, 0.153], [-0.803, 1.055, 0.057], [0.578, 0.495, 0.284], [1.209, 0.664, 1.626], [2.288, -0.718, 2.008], [-1.776, -1.65, -1.164], [-0.129, -2.225, -0.933], [-0.915, -0.9, 1.071], [-1.295, 1.545, 0.885], [-1.006, 1.478, -0.916], [1.256, 0.542, -0.558], [0.384, 0.698, 2.491], [1.823, 1.556, 1.68]],
 "forces": [[-0.003, -0.004, 0.001], [0.013, 0.005, -0.01], [-0.005, 0.01, 0.013], [-0.015, -0.01, -0.004], [-0.019, 0.004, -0.026], [-0.077, 0.0, 0.12], [-1.658, -0.026, 1.759], [-0.043, 0.043, -0.001], [-0.007, -0.001, -0.005], [0.002, -0.003, -0.002], [0.013, 0.004, -0.005], [0.013, -0.003, -0.005], [0.004, -0.008, 0.011], [0.02, 0.002, 0.005], [1.81, -0.035, -1.93], [-0.049, 0.02, 0.078]]}